## Conformers of NCCO/C=C/C(F)(F)F (calculated, isolated molecules, atoms numbered as in the SMILES, hydrogens last, ±0.1 kcal/mol)

conformer,shape,relative energy (kcal/mol)
1,H11-N1-C2-C3 -63°; N1-C2-C3-O4 66°; C2-C3-O4-C5 -179°; C3-O4-C5-C6 0°; C5-C6-C7-F8 1°,0.00
2,H11-N1-C2-C3 58°; N1-C2-C3-O4 -62°; C2-C3-O4-C5 179°; C3-O4-C5-C6 0°; C5-C6-C7-F8 0°,0.28
3,H11-N1-C2-C3 -166°; N1-C2-C3-O4 -178°; C2-C3-O4-C5 179°; C3-O4-C5-C6 0°; C5-C6-C7-F8 -121°,1.13
4,H11-N1-C2-C3 60°; N1-C2-C3-O4 179°; C2-C3-O4-C5 -180°; C3-O4-C5-C6 0°; C5-C6-C7-F8 1°,1.29
5,H11-N1-C2-C3 -62°; N1-C2-C3-O4 64°; C2-C3-O4-C5 82°; C3-O4-C5-C6 1°; C5-C6-C7-F8 1°,1.60